Reaction enthalpies from bond strengths, computed (gas phase, 298.15 K, bond dissociation enthalpies in kJ/mol, machine-learned potential, ±2 kJ/mol):

C=CCCF + ClCl → C=CCCl + FCCl
Broken: C-C in C=CCCF 322.9, Cl-Cl in ClCl 242.0
Formed: C-Cl in C=CCCl 290.4, C-Cl in FCCl 355.1
ΔH = 564.9 - 645.5 = -80.6 kJ/mol

FC(F)(F)c1ccc(C2NC2CCl)cc1 + [H][H] → Cl + CC1NC1c1ccc(C(F)(F)F)cc1
Broken: Cl-C in FC(F)(F)c1ccc(C2NC2CCl)cc1 338.3, H-H in [H][H] 435.4
Formed: Cl-H in Cl 431.1, C-H in CC1NC1c1ccc(C(F)(F)F)cc1 410.9
ΔH = 773.7 - 842.0 = -68.3 kJ/mol